# Computed acidities (gas phase, 298.15 K, ±2 kJ/mol)

## COC(=O)CC(N)CNC(C)=O

ion formed: atom; deprotonation enthalpy (kJ/mol)
COC(=O)CC(N)C[N-]C(C)=O: N; 1483
COC(=O)[CH-]C(N)CNC(C)=O: C; 1492
[CH2-]C(=O)NCC(N)CC(=O)OC: C; 1555
COC(=O)CC([NH-])CNC(C)=O: N; 1569

## COC(=O)CC(N)COC(C)=O

COC(=O)[CH-]C(N)COC(C)=O: C; 1518
[CH2-]C(=O)OCC(N)CC(=O)OC: C; 1527
COC(=O)CC([NH-])COC(C)=O: N; 1601

## COC(=O)CC(N)CS(C)(=O)=O

COC(=O)[CH-]C(N)CS(C)(=O)=O: C; 1492
COC(=O)CC(N)[CH-]S(C)(=O)=O: C; 1512
[CH2-]S(=O)(=O)CC(N)CC(=O)OC: C; 1516
COC(=O)CC([NH-])CS(C)(=O)=O: N; 1557

## COC(=O)CC(N)C[N+](=O)[O-]

COC(=O)CC(N)[CH-][N+](=O)[O-]: C; 1460
COC(=O)[CH-]C(N)C[N+](=O)[O-]: C; 1492
COC(=O)CC([NH-])C[N+](=O)[O-]: N; 1563